## Bond dissociation enthalpies of N#Cc1nc(NN)cs1 (computed, isolated molecules, 298.15 K, ±2 kJ/mol)

{"bond": "N-N", "radicals_formed": "N#Cc1nc([NH])cs1 + amino radical ([NH2])", "bond_dissociation_enthalpy_kj_per_mol": 231.1}
{"bond": "N-H", "radicals_formed": "N#Cc1nc([N]N)cs1 + hydrogen atom ([H])", "bond_dissociation_enthalpy_kj_per_mol": 330.1}
{"bond": "N-H", "radicals_formed": "N#Cc1nc(N[NH])cs1 + hydrogen atom ([H])", "bond_dissociation_enthalpy_kj_per_mol": 338.2}
{"bond": "C-N", "radicals_formed": "N#Cc1n[c]cs1 + [NH]N", "bond_dissociation_enthalpy_kj_per_mol": 372.1}
{"bond": "C-H", "radicals_formed": "N#Cc1nc(NN)[c]s1 + hydrogen atom ([H])", "bond_dissociation_enthalpy_kj_per_mol": 473.2}
{"bond": "C-C", "radicals_formed": "[C]#N + NNc1cs[c]n1", "bond_dissociation_enthalpy_kj_per_mol": 537.9}